Electron affinities of radicals, computed (gas phase, 298.15 K, ±0.5 kcal/mol)

radical: anion, electron affinity (kcal/mol)
[S]N1CCOC(Br)C1: [S-]N1CCOC(Br)C1, 38.6